# Effects of one substituent (computed, isolated molecules, 298.15 K, machine-learned potential, ±0.5 kcal/mol)

## Bond dissociation enthalpy

substituent: molecule; product; bond dissociation enthalpy (kcal/mol)
dimethylamino: CN(C)CC(=O)OC(=O)COC(F)(F)F; CN(C)[CH]C(=O)OC(=O)COC(F)(F)F + [H]; 79.3
cyclobutyl: O=C(COC(F)(F)F)OC(=O)CC1CCC1; O=C([CH]C1CCC1)OC(=O)COC(F)(F)F + [H]; 93.0
carbamoyl: NC(=O)CC(=O)OC(=O)COC(F)(F)F; NC(=O)[CH]C(=O)OC(=O)COC(F)(F)F + [H]; 93.2
dihydroxyboryl: O=C(COC(F)(F)F)OC(=O)CB(O)O; O=C([CH]B(O)O)OC(=O)COC(F)(F)F + [H]; 93.6
methoxymethyl: COCCC(=O)OC(=O)COC(F)(F)F; COC[CH]C(=O)OC(=O)COC(F)(F)F + [H]; 96.7
difluoromethyl: O=C(COC(F)(F)F)OC(=O)CC(F)F; O=C([CH]C(F)F)OC(=O)COC(F)(F)F + [H]; 98.4
H: CC(=O)OC(=O)COC(F)(F)F; [CH2]C(=O)OC(=O)COC(F)(F)F + [H]; 98.7

substituent: molecule; product; bond dissociation enthalpy (kcal/mol)
phenyl: CCC(N)Cc1ccccc1; CCC(N)[CH]c1ccccc1 + [H]; 89.3
amino: CCC(N)CN; CCC(N)[CH]N + [H]; 90.8
formyl: CCC(N)CC=O; CCC(N)[CH]C=O + [H]; 92.1
acetamido: CCC(N)CNC(C)=O; CCC(N)[CH]NC(C)=O + [H]; 92.6
mercapto: CCC(N)CS; CCC(N)[CH]S + [H]; 93.0
hydroxy: CCC(N)CO; CCC(N)[CH]O + [H]; 93.6
acetyl: CCC(N)CC(C)=O; CCC(N)[CH]C(C)=O + [H]; 94.3
methoxycarbonyl: CCC(N)CC(=O)OC; CCC(N)[CH]C(=O)OC + [H]; 96.0
methoxy: CCC(N)COC; CCC(N)[CH]OC + [H]; 96.1
cyclopropyl: CCC(N)CC1CC1; CCC(N)[CH]C1CC1 + [H]; 97.2
chloro: CCC(N)CCl; CCC(N)[CH]Cl + [H]; 98.3
acetoxy: CCC(N)COC(C)=O; CCC(N)[CH]OC(C)=O + [H]; 98.5
ethyl: CCCC(N)CC; CC[CH]C(N)CC + [H]; 99.0
methyl: CCC(N)CC; C[CH]C(N)CC + [H]; 99.2
bromo: CCC(N)CBr; CCC(N)[CH]Br + [H]; 99.7
methylsulfonyl: CCC(N)CS(C)(=O)=O; CCC(N)[CH]S(C)(=O)=O + [H]; 100.3
aminomethyl: CCC(N)CCN; CCC(N)[CH]CN + [H]; 100.7
hydroxymethyl: CCC(N)CCO; CCC(N)[CH]CO + [H]; 100.9
trifluoromethyl: CCC(N)CC(F)(F)F; CCC(N)[CH]C(F)(F)F + [H]; 101.9
H: CCC(C)N; [CH2]C(N)CC + [H]; 102.0

## Proton affinity

substituent: molecule; product; proton affinity (kcal/mol)
cyano: N#Cc1cc(C=O)no1; N#Cc1cc(C=O)[nH+]o1; 183.0
trifluoromethyl: O=Cc1cc(C(F)(F)F)on1; O=Cc1cc(C(F)(F)F)o[nH+]1; 186.3
formyl: O=Cc1cc(C=O)on1; O=Cc1cc(C=O)o[nH+]1; 189.7
fluoro: O=Cc1cc(F)on1; O=Cc1cc(F)o[nH+]1; 190.2
carboxy: O=Cc1cc(C(=O)O)on1; O=Cc1cc(C(=O)O)o[nH+]1; 191.6
chloro: O=Cc1cc(Cl)on1; O=Cc1cc(Cl)o[nH+]1; 193.0
acetyl: CC(=O)c1cc(C=O)no1; CC(=O)c1cc(C=O)[nH+]o1; 193.3
H: O=Cc1ccon1; O=Cc1cco[nH+]1; 195.0
hydroxymethyl: O=Cc1cc(CO)on1; O=Cc1cc(CO)o[nH+]1; 200.8
methyl: Cc1cc(C=O)no1; Cc1cc(C=O)[nH+]o1; 201.1
acetoxy: CC(=O)Oc1cc(C=O)no1; CC(=O)Oc1cc(C=O)[nH+]o1; 201.9
methylthio: CSc1cc(C=O)no1; CSc1cc(C=O)[nH+]o1; 203.6
acetamido: CC(=O)Nc1cc(C=O)no1; CC(=O)Nc1cc(C=O)[nH+]o1; 205.2
4-methylphenyl: Cc1ccc(-c2cc(C=O)no2)cc1; Cc1ccc(-c2cc(C=O)[nH+]o2)cc1; 207.1